**Reaction enthalpies from bond strengths, calculated (gas phase, 298.15 K, bond dissociation enthalpies in kJ/mol, machine-learned potential, ±2 kJ/mol)**

CC(=O)NC1=NCCO1 + ClCl (chlorine) -> CC(=O)NC1=NCC(Cl)O1 + Cl (hydrogen chloride): ΔH -131.5 kJ/mol
  broken: C-H in CC(=O)NC1=NCCO1 402.2, Cl-Cl in ClCl (chlorine) 242.0
  formed: C-Cl in CC(=O)NC1=NCC(Cl)O1 344.6, H-Cl in Cl (hydrogen chloride) 431.1